Computed conformers of C=C[C@H](CN)S/C=C\S (gas phase, atoms numbered as in the SMILES, hydrogens last, ±0.4 kJ/mol)

conformer: shape | energy above the lowest (kJ/mol)
1: C1-C2-C3-C4 10°; C2-C3-C4-N5 175°; C3-C4-N5-H16 -59°; C2-C3-S6-C7 65°; C3-S6-C7-C8 143° | 0.0
2: C1-C2-C3-C4 12°; C2-C3-C4-N5 175°; C3-C4-N5-H16 -59°; C2-C3-S6-C7 65°; C3-S6-C7-C8 137° | 0.1
3: C1-C2-C3-C4 -125°; C2-C3-C4-N5 175°; C3-C4-N5-H16 -60°; C2-C3-S6-C7 -67°; C3-S6-C7-C8 -148° | 0.4
4: C1-C2-C3-C4 10°; C2-C3-C4-N5 173°; C3-C4-N5-H16 -178°; C2-C3-S6-C7 64°; C3-S6-C7-C8 132° | 0.9
5: C1-C2-C3-C4 -119°; C2-C3-C4-N5 66°; C3-C4-N5-H16 176°; C2-C3-S6-C7 -62°; C3-S6-C7-C8 178° | 2.4